Geometry (calculated, gas phase, Å, at the energy minimum):

CC(C)(C/N=N/c1ccco1)c1cc(S)ccc1C(N)=O, C15H17N3O2S:

Rotational constants (GHz): 0.329, 0.210, 0.175

38
C15H17N3O2S
N -0.988 2.468 -1.501
H 2.044 -0.232 2.692
C 0.765 -1.058 -3.268
H -1.576 1.725 -1.158
H -0.010 0.888 -3.697
H 0.639 1.481 2.374
C 1.297 -0.013 -0.690
C 0.470 1.347 1.303
C -4.417 -1.575 2.157
N -0.822 0.713 1.067
C -3.256 -1.112 2.842
H 1.041 -1.339 1.754
H 3.096 1.773 1.659
O -3.142 -0.440 0.707
S 1.771 -3.548 -2.567
C -4.293 -1.139 0.877
H 0.557 -1.445 -4.256
H 0.440 2.325 0.827
N -1.301 0.198 2.103
C 2.875 1.383 0.664
C 0.450 0.255 -2.950
H 2.018 -1.993 -0.283
C 1.882 -0.648 1.698
H -5.232 -2.151 2.556
H 3.729 0.791 0.333
H -1.269 3.413 -1.297
C 1.340 -1.860 -2.292
C 0.718 0.788 -1.691
C 0.354 2.238 -1.527
C -2.521 -0.434 1.917
H -2.982 -1.251 3.872
C 1.622 0.499 0.717
H 2.777 -1.206 1.429
O 1.179 3.134 -1.507
H -4.910 -1.241 0.004
H 2.741 2.215 -0.022
H 1.324 -3.614 -3.824
C 1.591 -1.335 -1.024

CC(C)(C/N=N/c1ncc(B(O)O)cn1)[C@@H](Br)Oc1ncncn1, C12H15BBrN7O3:

Rotational constants (GHz): 0.539, 0.060, 0.057

39
C12H15BBrN7O3
H 0.136 -4.062 -5.816
C -0.483 3.611 2.554
H -0.266 -1.501 1.758
H 1.718 -0.181 -1.180
C -0.086 -2.234 0.975
H 0.758 -2.856 1.270
C -2.123 -5.362 -3.933
C 1.656 4.519 2.215
C 0.423 4.622 2.866
H -0.817 -0.121 -1.674
H 2.425 5.262 2.383
Br 2.060 -3.590 -1.216
H 0.816 7.448 4.597
N -1.899 -4.783 -2.761
N -0.212 2.601 1.727
C -1.012 -0.662 -0.746
H -1.227 0.070 0.031
C -0.456 -4.276 -4.936
C 0.458 -2.484 -1.484
H -1.890 -1.289 -0.883
H -2.941 -6.068 -3.975
N -1.439 -5.159 -5.062
C -0.880 -3.927 -2.779
C 0.198 -1.511 -0.337
O -1.026 5.922 4.573
N -0.123 -3.623 -3.823
H 0.651 -1.973 -2.422
N 1.956 3.539 1.363
N 1.334 1.592 0.261
N 1.149 0.462 0.741
H -1.482 3.596 2.978
C 1.005 2.628 1.195
C 1.432 -0.605 -0.213
O 1.072 6.762 3.976
H 2.266 -1.175 0.197
O -0.653 -3.335 -1.600
H -0.965 -2.868 0.877
B 0.121 5.802 3.847
H -1.654 5.210 4.455

CC(C)(C/N=N\c1ncc(B(O)O)cn1)[C@@H](Br)Oc1ncncn1, C12H15BBrN7O3:

Rotational constants (GHz): 0.323, 0.128, 0.105

39
C12H15BBrN7O3
H -0.986 -3.117 -3.384
C -1.509 -3.071 -2.428
H -2.434 -2.517 -2.575
C -0.188 -1.004 -1.893
H 0.704 2.424 1.858
C 1.703 2.720 -1.324
H 0.284 -1.116 -2.871
N -2.367 -0.629 1.842
H -1.751 -4.087 -2.121
H -0.012 0.833 4.344
C 1.782 2.906 0.054
Br -2.036 -3.845 0.700
H 1.201 -3.310 -2.110
C -2.768 0.157 2.840
N -0.162 -0.340 2.666
N -1.988 0.715 3.759
H -2.281 -1.587 -0.246
H 0.405 -4.218 -0.822
O 2.896 3.711 2.137
H 0.530 -0.556 -1.205
N -1.381 1.018 -1.739
O 3.971 4.288 0.143
H -3.829 0.354 2.902
C 0.656 -3.218 -1.170
H 1.307 -2.749 -0.434
C -0.229 1.601 -1.112
N 0.709 2.066 -1.929
C 0.724 2.348 0.779
N -1.376 -0.165 -2.111
B 2.938 3.668 0.781
H 3.634 4.199 2.508
C -1.382 -2.176 -0.095
H 2.469 3.099 -1.992
C -0.695 0.416 3.615
H 3.946 4.241 -0.812
C -1.057 -0.817 1.806
N -0.297 1.707 0.211
C -0.611 -2.398 -1.395
O -0.520 -1.550 0.822

CC(C)(CNC(=O)[C@@H]1CN1)[C@@H](Cn1ncnn1)C(=O)O, C11H18N6O3:

Rotational constants (GHz): 0.528, 0.206, 0.184

38
C11H18N6O3
N 0.788 -0.913 -3.584
C 0.133 -2.150 -3.143
O 1.943 1.606 1.905
H -2.017 5.008 -0.940
H -0.459 0.839 -0.118
O -0.464 -3.387 -1.209
C -1.612 4.472 -0.103
H 0.339 -0.557 -4.418
H 1.434 -2.578 -4.866
H 0.155 -2.001 3.033
H 1.082 -0.658 -1.421
C 1.343 1.250 0.925
H -0.432 1.841 2.752
O 1.906 1.233 -0.303
C 0.080 -2.394 -1.665
H -1.625 -2.330 1.221
H 1.135 -0.528 3.050
N -0.623 4.085 1.733
N -0.952 5.057 0.915
C 0.840 -1.562 0.508
H -2.331 -0.774 1.650
N -1.087 2.975 1.190
H 2.333 -2.381 -3.282
H 0.706 -2.613 0.762
C -1.582 -1.260 1.026
H 2.810 1.557 -0.195
H -1.913 1.251 1.958
N 0.698 -1.447 -0.924
H -1.850 -1.105 -0.019
C -0.087 0.757 0.904
C -0.923 1.666 1.799
H 1.856 -1.275 0.787
C 1.433 -2.202 -3.853
H -0.739 -2.506 -3.673
H -0.585 -0.460 3.440
N -1.716 3.158 0.038
C -0.175 -0.739 1.320
C 0.157 -0.936 2.798

CC(C)(CNC(=O)[C@@H]1CN1)[C@H](Cn1ncnn1)C(=O)O, C11H18N6O3:

Rotational constants (GHz): 0.405, 0.292, 0.216

38
C11H18N6O3
C 0.669 2.468 0.066
H -1.114 5.100 -1.337
O 1.667 -3.651 -0.503
C 0.926 -0.869 0.845
H 1.106 3.992 -1.422
H -1.716 3.838 -0.155
N -0.805 3.001 -1.916
C 0.053 0.363 1.156
H 2.676 0.207 1.498
C 0.442 -1.575 -0.456
N -0.051 1.324 0.083
C 1.492 -2.545 -0.949
H 1.308 -1.301 2.916
N -2.742 -1.754 1.042
H -1.045 -2.898 -1.286
H 3.050 -1.245 0.564
H -4.038 0.717 -0.429
N -2.002 -1.574 -0.036
H -0.653 3.370 -2.846
C 0.279 3.424 -1.021
C -0.846 -2.394 -0.342
H -0.950 0.059 1.456
H 0.506 0.877 2.004
C -3.441 -0.119 -0.113
H 0.315 -0.814 -1.225
C 0.857 -1.797 2.056
H 2.470 0.215 -0.248
N -3.671 -0.827 1.009
C -1.044 4.089 -0.962
H -0.779 -3.141 0.442
N -2.394 -0.564 -0.797
H -0.172 -2.045 2.321
O 2.217 -2.050 -1.967
H 1.401 -2.723 1.874
C 2.368 -0.397 0.647
H 2.865 -2.729 -2.196
O 1.547 2.750 0.864
H -0.749 1.218 -0.639

CC(C)(CNC(=O)Nc1cc2ccccc2cn1)C1CCC1, C18H23N3O:

Rotational constants (GHz): 0.557, 0.140, 0.119

45
C18H23N3O
H -6.806 -2.299 0.284
H 3.912 2.298 2.101
H 2.563 0.248 2.132
C 1.654 3.829 0.204
C 2.873 1.465 0.383
H -3.826 -4.510 -1.870
C 1.722 -1.690 -0.283
H 3.261 2.226 -1.614
H 2.176 3.953 -0.745
C -3.072 -2.891 -0.647
C 3.143 1.269 -1.106
C -5.404 -3.493 -0.855
H 3.578 -0.510 0.898
N -1.126 -1.209 0.473
C -1.711 -3.053 -0.950
H 1.440 2.318 1.724
H 2.017 4.573 0.910
C -0.779 -2.202 -0.381
H 0.789 -3.110 -1.322
C -4.095 -3.713 -1.190
N 1.558 -0.662 0.570
H -1.395 -3.838 -1.625
H -0.419 3.984 0.881
H 4.297 3.090 0.571
C 1.652 2.347 0.648
H -5.061 -0.844 1.254
H -6.177 -4.122 -1.274
C 0.131 3.711 -0.019
H -2.642 -0.248 1.447
H -0.301 4.231 -0.871
C -2.402 -1.053 0.761
C -5.766 -2.450 0.035
H 4.972 1.500 0.932
H 0.490 1.879 -1.151
O 2.792 -2.077 -0.725
H 0.610 -0.453 0.853
C 2.688 0.098 1.056
H -0.454 1.541 0.308
N 0.560 -2.362 -0.691
C -4.801 -1.644 0.574
C 4.086 2.127 1.036
H 4.057 0.693 -1.247
C -3.438 -1.850 0.242
C 0.314 2.182 -0.119
H 2.337 0.720 -1.592